## Enthalpies of isomers (calculated, isolated molecules, 298.15 K)

### C13H16N2O3 (±0.03 eV)

| isomer | ΔH relative to the lowest isomer listed (eV) |
| --- | --- |
| CC(=O)N[C@@H]1OC[C@H](/C=N/c2ccccc2C)O1 | 0.575 |
| O=C(N[C@@H]1Cc2cccnc2O1)[C@H]1CCCCO1 | 0.000 |

### C9H15NS (±0.009 eV)

| isomer | ΔH relative to the lowest isomer listed (eV) |
| --- | --- |
| C=C[C@@H](S/C=C/CN)C(=C)C | 0.011 |
| C=C[C@@H](S/C=C\CN)C(=C)C | 0.000 |

### C11H12F3NO (±0.011 eV)

| isomer | ΔH relative to the lowest isomer listed (eV) |
| --- | --- |
| C/N=C(/CC(F)(F)F)c1ccc(OC)cc1 | 0.004 |
| C/N=C(\CC(F)(F)F)c1ccc(OC)cc1 | 0.000 |

### C5H10N2O3 (±0.009 eV)

| isomer | ΔH relative to the lowest isomer listed (eV) |
| --- | --- |
| NC(=O)C[C@@](N)(O)[C@H]1CO1 | 0.003 |
| NC(=O)C[C@@](N)(O)[C@@H]1CO1 | 0.000 |

### C15H16N2OS2 (±0.013 eV)

| isomer | ΔH relative to the lowest isomer listed (eV) |
| --- | --- |
| CS[C@@]12SC[C@@H](C#Cc3cnccn3)[C@H]1C[C@H]2C(C)=O | 1.159 |
| CS[C@@]12SC[C@@H](C#Cc3cnccn3)[C@H]1C[C@@H]2C(C)=O | 1.095 |
| CS[C@@]12SC[C@@H](C#Cc3cnccn3)[C@@H]1C[C@H]2C(C)=O | 0.153 |
| CS[C@@]12SC[C@@H](C#Cc3cnccn3)[C@@H]1C[C@@H]2C(C)=O | 0.000 |

### C8H17NO (±0.009 eV)

| isomer | ΔH relative to the lowest isomer listed (eV) |
| --- | --- |
| C/N=C(/COC)C(C)(C)C | 0.181 |
| C/N=C(\COC)C(C)(C)C | 0.000 |

### C6H9F4N (±0.02 eV)

| isomer | ΔH relative to the lowest isomer listed (eV) |
| --- | --- |
| FC(F)[C@@H]1CCCN1C(F)F | 0.333 |
| F[C@@H]1CC[C@H](C(F)(F)F)NC1 | 0.000 |

### C5H11N2OP (±0.008 eV)

| isomer | ΔH relative to the lowest isomer listed (eV) |
| --- | --- |
| CP(C)/C=N\C(=O)CN | 0.046 |
| CP(C)/C=N/C(=O)CN | 0.000 |